# Computed enthalpies of isomers (gas phase, 298.15 K)

## C16H23N5OS (±4 kJ/mol)

| isomer | relative enthalpy (kJ/mol) |
| --- | --- |
| C=C[C@@]1(Oc2ccnnn2)CNC[C@@](C#N)(SCC(C)(C)C)C1 | 57.2 |
| COc1cc([C@@H](C)n2cccn2)cc([C@H](NN)[C@@H]2CCSN2)c1 | 0.0 |

## C13H16F3N3OS (±4 kJ/mol)

| isomer | relative enthalpy (kJ/mol) |
| --- | --- |
| CN[C@@H]1C[C@@H](C#CSC)c2[nH]ncc2[C@@H](OC(F)(F)F)C1 | 196.9 |
| O=C(Cc1cn[nH]n1)[C@@H]1CC[C@@H]2[C@H](CS[C@H]2C(F)(F)F)C1 | 0.0 |

## C16H21ClO (±1.2 kJ/mol)

| isomer | relative enthalpy (kJ/mol) |
| --- | --- |
| C=C[C@@H](OC/C=C\C(C)(C)C)c1ccc(Cl)cc1 | 19.6 |
| C=C[C@@H](OC/C=C/C(C)(C)C)c1ccc(Cl)cc1 | 0.0 |

## C15H13N3O4 (±1.3 kJ/mol)

| isomer | relative enthalpy (kJ/mol) |
| --- | --- |
| O=C[C@@H](CO)c1cc(/C=N\c2cccnc2)ccc1[N+](=O)[O-] | 19.5 |
| O=C[C@@H](CO)c1cc(/C=N/c2cccnc2)ccc1[N+](=O)[O-] | 0.0 |